Electron affinities of radicals, calculated (isolated molecules, 298.15 K, from a machine-learned potential, ±0.5 kcal/mol)

radical: anion | electron affinity (kcal/mol)
NCOC(=O)[C](O)C1CC1: NCOC(=O)[C-](O)C1CC1 | 26.1
NCOC(=O)C([O])C1CC1: NCOC(=O)C([O-])C1CC1 | 56.7
[NH]C(=O)c1cccc(S(=O)(=O)c2ncccc2N)c1: [NH-]C(=O)c1cccc(S(=O)(=O)c2ncccc2N)c1 | 80.4
[NH]c1cccnc1S(=O)(=O)c1cccc(C(N)=O)c1: [NH-]c1cccnc1S(=O)(=O)c1cccc(C(N)=O)c1 | 70.1
COC(=O)c1cccc(C(=O)OC[S])c1: COC(=O)c1cccc(C(=O)OC[S-])c1 | 60.0
[C]#Cc1c(Cl)cccc1CO: [C-]#Cc1c(Cl)cccc1CO | 86.5
C#Cc1c(Cl)cccc1C[O]: C#Cc1c(Cl)cccc1C[O-] | 55.0
C=CC=C(C(=C)C)C(=O)[CH]C#N: C=CC=C(C(=C)C)C(=O)[CH-]C#N | 70.4